Calculated bonds broken and formed (isolated molecules, 298.15 K, bond dissociation enthalpies in kJ/mol, ±3 kJ/mol):

N#CC1CCCC(Cc2ccccc2)C1 + OO (hydrogen peroxide) -> N#CC1CCCC(O)C1 + OCc1ccccc1 (benzyl alcohol): ΔH -206.8 kJ/mol
  broken: C-C in N#CC1CCCC(Cc2ccccc2)C1 324.8, O-O in OO (hydrogen peroxide) 209.5
  formed: C-O in N#CC1CCCC(O)C1 400.9, C-O in OCc1ccccc1 (benzyl alcohol) 340.2